Computed conformers (isolated molecules, atoms numbered as in the SMILES, hydrogens last, from a machine-learned potential, ±0.1 kcal/mol):

CN(C)[C@]1(C(F)(F)F)CC[C@@H]2S[C@H](OC(F)(F)F)C[C@@H]2C1:

conformer: shape | energy above the lowest (kcal/mol)
1: C1-N2-C4-C5 60°; N2-C4-C5-F6 172°; S12-C13-O14-C15 90°; C13-O14-C15-F16 -175°; N2 on C4 equatorial; C5 on C4 axial; S12 on C11 axial; C19 on C20 equatorial | 0.00
2: C1-N2-C4-C5 55°; N2-C4-C5-F6 51°; S12-C13-O14-C15 90°; C13-O14-C15-F16 -57° | 0.53
3: C1-N2-C4-C5 56°; N2-C4-C5-F6 50°; S12-C13-O14-C15 136°; C13-O14-C15-F16 -63°; N2 on C4 equatorial; C5 on C4 axial; S12 on C11 axial; C19 on C20 equatorial | 0.61
4: C1-N2-C4-C5 173°; N2-C4-C5-F6 44°; S12-C13-O14-C15 141°; C13-O14-C15-F16 -63°; N2 on C4 equatorial; C5 on C4 axial; S12 on C11 axial; C19 on C20 equatorial | 2.55
5: C1-N2-C4-C5 -75°; N2-C4-C5-F6 64°; S12-C13-O14-C15 94°; C13-O14-C15-F16 65° | 3.05

CC(=O)OC(=N)CN(C)C:

1: C1-C2-O4-C5 -157°; C2-O4-C5-N6 -141°; O4-C5-C7-N8 34°; C5-C7-N8-C9 70° | 0.00
2: C1-C2-O4-C5 180°; C2-O4-C5-N6 105°; O4-C5-C7-N8 166°; C5-C7-N8-C9 -79° | 0.36
3: C1-C2-O4-C5 178°; C2-O4-C5-N6 8°; O4-C5-C7-N8 65°; C5-C7-N8-C9 68°; hydrogen bond N6-H···O3 2.01 Å | 1.57

O=C(Nc1ccc(Cc2cccnc2)nc1)N[C@]1(F)NCCCS1:

1: O1-C2-N3-C4 3°; C2-N3-C4-C5 177°; C6-C7-C8-C9 -53°; C7-C8-C9-C10 -70°; O1-C2-N17-C18 -153°; N17 on C18 equatorial; F19 on C18 axial; hydrogen bond N3-H···N20 2.00 Å | 0.00
2: O1-C2-N3-C4 3°; C2-N3-C4-C5 178°; C6-C7-C8-C9 40°; C7-C8-C9-C10 -114°; O1-C2-N17-C18 -152°; N17 on C18 equatorial; F19 on C18 axial; hydrogen bond N3-H···N20 2.00 Å | 0.52
3: O1-C2-N3-C4 -1°; C2-N3-C4-C5 -3°; C6-C7-C8-C9 110°; C7-C8-C9-C10 -89°; O1-C2-N17-C18 151°; N17 on C18 axial; F19 on C18 equatorial | 1.34
4: O1-C2-N3-C4 5°; C2-N3-C4-C5 -4°; C6-C7-C8-C9 -78°; C7-C8-C9-C10 126°; O1-C2-N17-C18 -155°; hydrogen bond N3-H···N20 2.08 Å | 2.68
5: O1-C2-N3-C4 8°; C2-N3-C4-C5 -3°; C6-C7-C8-C9 -63°; C7-C8-C9-C10 -64°; O1-C2-N17-C18 -150°; hydrogen bond N3-H···N20 2.05 Å | 2.84

COC[C@H](C#N)Cc1ccccc1:

1: C1-O2-C3-C4 -176°; O2-C3-C4-C5 -177°; C3-C4-C7-C8 56°; C4-C7-C8-C9 -95° | 0.00
2: C1-O2-C3-C4 -177°; O2-C3-C4-C5 68°; C3-C4-C7-C8 -60°; C4-C7-C8-C9 98° | 0.64
3: C1-O2-C3-C4 -180°; O2-C3-C4-C5 -173°; C3-C4-C7-C8 -172°; C4-C7-C8-C9 -91° | 0.87

C[C@H](CC=O)C1CC1:

1: C1-C2-C3-C4 70°; C2-C3-C4-O5 7°; C1-C2-C6-C7 -83° | 0.00
2: C1-C2-C3-C4 159°; C2-C3-C4-O5 -15°; C1-C2-C6-C7 -152° | 0.58
3: C1-C2-C3-C4 178°; C2-C3-C4-O5 -96°; C1-C2-C6-C7 -79° | 0.89
4: C1-C2-C3-C4 -64°; C2-C3-C4-O5 -1°; C1-C2-C6-C7 -85° | 0.96
5: C1-C2-C3-C4 62°; C2-C3-C4-O5 96°; C1-C2-C6-C7 -84° | 1.37

C[C@H]1CCN(C(N)=O)C(=O)C1:

1: C4-N5-C6-N7 179°; N5-C6-N7-H20 8°; hydrogen bond N7-H···O10 1.81 Å | 0.00
2: C4-N5-C6-N7 179°; N5-C6-N7-H20 -1°; hydrogen bond N7-H···O10 1.84 Å | 1.10
3: C4-N5-C6-N7 179°; N5-C6-N7-H20 1°; hydrogen bond N7-H···O10 1.84 Å | 1.14